**Calculated bond dissociation enthalpy by substituent (gas phase, 298.15 K, machine-learned potential, ±0.6 kcal/mol)**

substituent,molecule,product,bond dissociation enthalpy (kcal/mol)
dihydroxyboryl,CC(=O)OC(CB(O)O)C(=O)O,CC(=O)O[C](CB(O)O)C(=O)O + [H],90.7
methoxycarbonyl,COC(=O)CC(OC(C)=O)C(=O)O,COC(=O)C[C](OC(C)=O)C(=O)O + [H],91.7
4-chlorophenyl,CC(=O)OC(Cc1ccc(Cl)cc1)C(=O)O,CC(=O)O[C](Cc1ccc(Cl)cc1)C(=O)O + [H],92.7
H,CC(=O)OC(C)C(=O)O,C[C](OC(C)=O)C(=O)O + [H],92.8
2-furyl,CC(=O)OC(Cc1ccco1)C(=O)O,CC(=O)O[C](Cc1ccco1)C(=O)O + [H],93.3
2-hydroxyethyl,CC(=O)OC(CCCO)C(=O)O,CC(=O)O[C](CCCO)C(=O)O + [H],93.8

substituent,molecule,product,bond dissociation enthalpy (kcal/mol)
H,CNC(=O)NCC(F)(F)F,C[N]C(=O)NCC(F)(F)F + [H],102.0
mercapto,O=C(NCS)NCC(F)(F)F,O=C([N]CS)NCC(F)(F)F + [H],102.3
phenyl,O=C(NCc1ccccc1)NCC(F)(F)F,O=C([N]Cc1ccccc1)NCC(F)(F)F + [H],102.5
hydroxymethyl,O=C(NCCO)NCC(F)(F)F,O=C([N]CCO)NCC(F)(F)F + [H],102.6
tert-butyl,CC(C)(C)CNC(=O)NCC(F)(F)F,CC(C)(C)C[N]C(=O)NCC(F)(F)F + [H],102.8
ethyl,CCCNC(=O)NCC(F)(F)F,CCC[N]C(=O)NCC(F)(F)F + [H],102.8
isopropyl,CC(C)CNC(=O)NCC(F)(F)F,CC(C)C[N]C(=O)NCC(F)(F)F + [H],102.9
ethynyl,C#CCNC(=O)NCC(F)(F)F,C#CC[N]C(=O)NCC(F)(F)F + [H],103.0
cyano,N#CCNC(=O)NCC(F)(F)F,N#CC[N]C(=O)NCC(F)(F)F + [H],103.5
trifluoromethyl,O=C(NCC(F)(F)F)NCC(F)(F)F,O=C([N]CC(F)(F)F)NCC(F)(F)F + [H],103.8
amino,NCNC(=O)NCC(F)(F)F,NC[N]C(=O)NCC(F)(F)F + [H],103.9
benzyl,O=C(NCCc1ccccc1)NCC(F)(F)F,O=C([N]CCc1ccccc1)NCC(F)(F)F + [H],104.3
bromo,O=C(NCBr)NCC(F)(F)F,O=C([N]CBr)NCC(F)(F)F + [H],104.4
carboxy,O=C(O)CNC(=O)NCC(F)(F)F,O=C(O)C[N]C(=O)NCC(F)(F)F + [H],105.0
hydroxy,O=C(NCO)NCC(F)(F)F,O=C([N]CO)NCC(F)(F)F + [H],105.1
formyl,O=CCNC(=O)NCC(F)(F)F,O=CC[N]C(=O)NCC(F)(F)F + [H],105.3
fluoro,O=C(NCF)NCC(F)(F)F,O=C([N]CF)NCC(F)(F)F + [H],105.4
acetamido,CC(=O)NCNC(=O)NCC(F)(F)F,CC(=O)NC[N]C(=O)NCC(F)(F)F + [H],105.8
chloro,O=C(NCCl)NCC(F)(F)F,O=C([N]CCl)NCC(F)(F)F + [H],106.1
methylsulfonyl,CS(=O)(=O)CNC(=O)NCC(F)(F)F,CS(=O)(=O)C[N]C(=O)NCC(F)(F)F + [H],106.3

substituent,molecule,product,bond dissociation enthalpy (kcal/mol)
dimethylamino,CN(C)Cc1cccc(C(=O)O)c1,[CH2]N(C)C + O=C(O)c1c[c]ccc1,95.6
amino,NCc1cccc(C(=O)O)c1,[CH2]N + O=C(O)c1c[c]ccc1,95.8
chloro,O=C(O)c1cccc(CCl)c1,O=C(O)c1c[c]ccc1 + [CH2]Cl,100.8
cyclobutyl,O=C(O)c1cccc(CC2CCC2)c1,O=C(O)c1c[c]ccc1 + [CH2]C1CCC1,103.0
ethyl,CCCc1cccc(C(=O)O)c1,[CH2]CC + O=C(O)c1c[c]ccc1,103.4
H,Cc1cccc(C(=O)O)c1,[CH3] + O=C(O)c1c[c]ccc1,103.7
carboxymethyl,O=C(O)CCc1cccc(C(=O)O)c1,[CH2]CC(=O)O + O=C(O)c1c[c]ccc1,103.7
2-oxopropyl,CC(=O)CCc1cccc(C(=O)O)c1,[CH2]CC(C)=O + O=C(O)c1c[c]ccc1,104.0
propargyl,C#CCCc1cccc(C(=O)O)c1,C#CC[CH2] + O=C(O)c1c[c]ccc1,104.1
cyanomethyl,N#CCCc1cccc(C(=O)O)c1,[CH2]CC#N + O=C(O)c1c[c]ccc1,104.4
hydroxymethyl,O=C(O)c1cccc(CCO)c1,O=C(O)c1c[c]ccc1 + [CH2]CO,104.4
methylsulfinyl,CS(=O)Cc1cccc(C(=O)O)c1,[CH2]S(C)=O + O=C(O)c1c[c]ccc1,104.4
benzyl,O=C(O)c1cccc(CCc2ccccc2)c1,O=C(O)c1c[c]ccc1 + [CH2]Cc1ccccc1,104.9
difluoromethyl,O=C(O)c1cccc(CC(F)F)c1,O=C(O)c1c[c]ccc1 + [CH2]C(F)F,105.3